**Calculated reaction enthalpies from bond strengths (isolated molecules, 298.15 K, bond dissociation enthalpies in kJ/mol, ±1.9 kJ/mol)**

CCCC(C)(C)N + water (O) -> 1-propanol (CCCO) + CC(C)N; broken C-C in CCCC(C)(C)N 338.0, O-H in water (O) 496.4; formed C-O in 1-propanol (CCCO) 393.4, C-H in CC(C)N 381.1; ΔH 834.4 - 774.5 = 59.9 kJ/mol

CCCC(C)(C)OC + hydrogen ([H][H]) -> methanol (CO) + CCCC(C)C; broken O-C in CCCC(C)(C)OC 356.0, H-H in hydrogen ([H][H]) 435.4; formed O-H in methanol (CO) 438.1, C-H in CCCC(C)C 404.5; ΔH 791.4 - 842.6 = -51.2 kJ/mol